Computed reaction energies (gas phase, 298.15 K, ±2 to 5 kJ/mol)

reaction: type, reaction enthalpy (kJ/mol)
COC1COC1 + ClCl → ClCOC1COC1 + Cl: chlorination of a saturated carbon, -135
COC1COCC(C(F)(F)C(=O)OCO)CC1S(C)(=O)=O + C → CC(=O)OCO + COC1COCC(C(F)F)CC1S(C)(=O)=O: exchange of groups with methane, 0
COC1COCCC(N(C)C)C1 + ClCl → COC1COC(Cl)CC(N(C)C)C1 + Cl: chlorination of a saturated carbon, -144
COC1COCS1 + ClCl → COC1(Cl)COCS1 + Cl: chlorination of a saturated carbon, -125
COC1CSC(OC)(C(=O)OC(OC(F)(F)F)c2ccncn2)S1 + ClCl → COC1SC(OC)(C(=O)OC(OC(F)(F)F)c2ccncn2)SC1Cl + Cl: chlorination of a saturated carbon, -108
COC1Cc2c(cccc2S(C)(=O)=O)N1 + O[N+](=O)[O-] → COC1Cc2c(cc([N+](=O)[O-])cc2S(C)(=O)=O)N1 + O: nitration of the aromatic ring with nitric acid, -123
COC1Cc2nnncc2N(B(O)O)C(C)(Sc2nnsn2)C1Br + Cl → COC1Cc2nnncc2N(B(O)O)C(C)(Sc2nnsn2)C1Cl + Br: exchange of bromine for chlorine, 42
COC1NC(C)(C#N)CO1 + ClCl → COC1NC(C#N)(CCl)CO1 + Cl: chlorination of a saturated carbon, -114